# Calculated effects of one substituent (gas phase, 298.15 K, from a machine-learned potential, ±0.5 kcal/mol)

## Bond dissociation enthalpy

substituent: molecule; product; bond dissociation enthalpy (kcal/mol)
aminomethyl: CC(C)C(O)(O)CCN; CC(C)[C](O)CCN + [OH]; 99.0
formyl: CC(C)C(O)(O)CC=O; CC(C)[C](O)CC=O + [OH]; 99.1
propynyl: CC#CCC(O)(O)C(C)C; CC#CC[C](O)C(C)C + [OH]; 100.0
4-aminophenyl: CC(C)C(O)(O)Cc1ccc(N)cc1; CC(C)[C](O)Cc1ccc(N)cc1 + [OH]; 100.2
phenyl: CC(C)C(O)(O)Cc1ccccc1; CC(C)[C](O)Cc1ccccc1 + [OH]; 100.2
H: CC(C)C(C)(O)O; C[C](O)C(C)C + [OH]; 100.5
4-(trifluoromethyl)phenyl: CC(C)C(O)(O)Cc1ccc(C(F)(F)F)cc1; CC(C)[C](O)Cc1ccc(C(F)(F)F)cc1 + [OH]; 100.8

## Proton affinity

substituent: molecule; product; proton affinity (kcal/mol)
cyano: CN(C)CC(N)CC#N; CN(C)CC([NH3+])CC#N; 222.7
fluoro: CN(C)CC(N)CF; CN(C)CC([NH3+])CF; 227.0
chloro: CN(C)CC(N)CCl; CN(C)CC([NH3+])CCl; 227.0
bromo: CN(C)CC(N)CBr; CN(C)CC([NH3+])CBr; 227.3
mercapto: CN(C)CC(N)CS; CN(C)CC([NH3+])CS; 229.2
carboxy: CN(C)CC(N)CC(=O)O; CN(C)CC([NH3+])CC(=O)O; 230.1
ethynyl: C#CCC(N)CN(C)C; C#CCC([NH3+])CN(C)C; 230.7
formyl: CN(C)CC(N)CC=O; CN(C)CC([NH3+])CC=O; 231.0
hydroxy: CN(C)CC(N)CO; CN(C)CC([NH3+])CO; 231.2
vinyl: C=CCC(N)CN(C)C; C=CCC([NH3+])CN(C)C; 232.5
acetoxy: CC(=O)OCC(N)CN(C)C; CC(=O)OCC([NH3+])CN(C)C; 233.1
cyclopropyl: CN(C)CC(N)CC1CC1; CN(C)CC([NH3+])CC1CC1; 234.0
methoxy: COCC(N)CN(C)C; COCC([NH3+])CN(C)C; 234.7
dimethylamino: CN(C)CC(N)CN(C)C; CN(C)CC([NH3+])CN(C)C; 235.6
hydroxymethyl: CN(C)CC(N)CCO; CN(C)CC([NH3+])CCO; 235.9
methoxycarbonyl: COC(=O)CC(N)CN(C)C; COC(=O)CC([NH3+])CN(C)C; 236.1
amino: CN(C)CC(N)CN; CN(C)CC([NH3+])CN; 237.0
benzyl: CN(C)CC(N)CCc1ccccc1; CN(C)CC([NH3+])CCc1ccccc1; 238.1
carbamoyl: CN(C)CC(N)CC(N)=O; CN(C)CC([NH3+])CC(N)=O; 238.7
aminomethyl: CN(C)CC(N)CCN; CN(C)CC([NH3+])CCN; 241.4

substituent: molecule; product; proton affinity (kcal/mol)
cyano: CN(C)c1nc(C#N)c[nH]1; CN(C)c1[nH]cc(C#N)[nH+]1; 223.7
trifluoromethyl: CN(C)c1nc(C(F)(F)F)c[nH]1; CN(C)c1[nH]cc(C(F)(F)F)[nH+]1; 226.6
chloro: CN(C)c1nc(Cl)c[nH]1; CN(C)c1[nH]cc(Cl)[nH+]1; 230.5
bromo: CN(C)c1nc(Br)c[nH]1; CN(C)c1[nH]cc(Br)[nH+]1; 231.4
carbamoyl: CN(C)c1nc(C(N)=O)c[nH]1; CN(C)c1[nH]cc(C(N)=O)[nH+]1; 232.9
acetoxy: CC(=O)Oc1c[nH]c(N(C)C)n1; CC(=O)Oc1c[nH]c(N(C)C)[nH+]1; 235.2
acetyl: CC(=O)c1c[nH]c(N(C)C)n1; CC(=O)c1c[nH]c(N(C)C)[nH+]1; 235.3
ethynyl: C#Cc1c[nH]c(N(C)C)n1; C#Cc1c[nH]c(N(C)C)[nH+]1; 235.3
mercapto: CN(C)c1nc(S)c[nH]1; CN(C)c1[nH]cc(S)[nH+]1; 235.3
methylthio: CSc1c[nH]c(N(C)C)n1; CSc1c[nH]c(N(C)C)[nH+]1; 236.9
methoxy: COc1c[nH]c(N(C)C)n1; COc1c[nH]c(N(C)C)[nH+]1; 237.5
vinyl: C=Cc1c[nH]c(N(C)C)n1; C=Cc1c[nH]c(N(C)C)[nH+]1; 237.7
amino: CN(C)c1nc(N)c[nH]1; CN(C)c1[nH]cc(N)[nH+]1; 237.9
acetamido: CC(=O)Nc1c[nH]c(N(C)C)n1; CC(=O)Nc1c[nH]c(N(C)C)[nH+]1; 238.2
hydroxymethyl: CN(C)c1nc(CO)c[nH]1; CN(C)c1[nH]cc(CO)[nH+]1; 238.8
dimethylamino: CN(C)c1c[nH]c(N(C)C)n1; CN(C)c1c[nH]c(N(C)C)[nH+]1; 239.3
cyclopropyl: CN(C)c1nc(C2CC2)c[nH]1; CN(C)c1[nH]cc(C2CC2)[nH+]1; 239.6
isopropyl: CC(C)c1c[nH]c(N(C)C)n1; CC(C)c1c[nH]c(N(C)C)[nH+]1; 240.6
tert-butyl: CN(C)c1nc(C(C)(C)C)c[nH]1; CN(C)c1[nH]cc(C(C)(C)C)[nH+]1; 240.8
benzyl: CN(C)c1nc(Cc2ccccc2)c[nH]1; CN(C)c1[nH]cc(Cc2ccccc2)[nH+]1; 241.8